**Computed acidities (gas phase, 298.15 K, ±2 kJ/mol)**

COC(=O)C1CCCCC1C1CC1

| ion formed | atom | deprotonation enthalpy (kJ/mol) |
| --- | --- | --- |
| COC(=O)[C-]1CCCCC1C1CC1 | C | 1556 |

CP(C)CC(O)C(O)c1ccco1

| ion formed | atom | deprotonation enthalpy (kJ/mol) |
| --- | --- | --- |
| CP(C)CC(O)C([O-])c1ccco1 | O | 1480 |
| CP(C)CC([O-])C(O)c1ccco1 | O | 1481 |

CC(C)(C)N1CCC(N)C1

| ion formed | atom | deprotonation enthalpy (kJ/mol) |
| --- | --- | --- |
| CC(C)(C)N1CCC([NH-])C1 | N | 1643 |

CC(=O)Oc1cnc(Cc2ccccc2)nc1

| ion formed | atom | deprotonation enthalpy (kJ/mol) |
| --- | --- | --- |
| [CH2-]C(=O)Oc1cnc(Cc2ccccc2)nc1 | C | 1481 |

CC(=O)Oc1csc(CO)n1

| ion formed | atom | deprotonation enthalpy (kJ/mol) |
| --- | --- | --- |
| CC(=O)Oc1csc(C[O-])n1 | O | 1491 |
| [CH2-]C(=O)Oc1csc(CO)n1 | C | 1493 |

CC(=O)OC=C=CC1CO1

| ion formed | atom | deprotonation enthalpy (kJ/mol) |
| --- | --- | --- |
| [CH2-]C(=O)OC=C=CC1CO1 | C | 1501 |

COC1CCCC(C(=O)O)N1

| ion formed | atom | deprotonation enthalpy (kJ/mol) |
| --- | --- | --- |
| COC1CCCC(C(=O)[O-])N1 | O | 1419 |
| COC1CCCC(C(=O)O)[N-]1 | N | 1505 |
| COC1CCC[C-](C(=O)O)N1 | C | 1527 |